Conformers (calculated, isolated molecules, atoms numbered as in the SMILES, hydrogens last, ±0.4 kJ/mol):

**CN(C)/C=C/N(C)C[SiH3]**

conformer: shape | relative energy (kJ/mol)
- 1: C1-N2-C4-C5 -134°; C4-C5-N6-C7 132°; C5-N6-C8-Si9 -80° | 0.00
- 2: C1-N2-C4-C5 -134°; C4-C5-N6-C7 3°; C5-N6-C8-Si9 155° | 0.10
- 3: C1-N2-C4-C5 10°; C4-C5-N6-C7 137°; C5-N6-C8-Si9 -82° | 0.19
- 4: C1-N2-C4-C5 -140°; C4-C5-N6-C7 -8°; C5-N6-C8-Si9 66° | 0.61

**CC(=O)Nc1cc(C2CC2)ccc1CO**

- 1: C1-C2-N4-C5 -176°; C2-N4-C5-C6 16°; C6-C7-C8-C9 34°; C12-C13-C14-O15 125°; C13-C14-O15-H30 -56°; hydrogen bond N4-H···O15 2.05 Å | 0.00
- 2: C1-C2-N4-C5 178°; C2-N4-C5-C6 20°; C6-C7-C8-C9 -144°; C12-C13-C14-O15 124°; C13-C14-O15-H30 -56°; hydrogen bond N4-H···O15 2.06 Å | 1.54
- 3: C1-C2-N4-C5 180°; C2-N4-C5-C6 22°; C6-C7-C8-C9 -45°; C12-C13-C14-O15 124°; C13-C14-O15-H30 -57°; hydrogen bond N4-H···O15 2.05 Å | 5.47
- 4: C1-C2-N4-C5 -174°; C2-N4-C5-C6 119°; C6-C7-C8-C9 -49°; C12-C13-C14-O15 -77°; C13-C14-O15-H30 -65°; hydrogen bond O15-H···O3 1.94 Å | 10.50
- 5: C1-C2-N4-C5 177°; C2-N4-C5-C6 3°; C6-C7-C8-C9 36°; C12-C13-C14-O15 0°; C13-C14-O15-H30 -180° | 23.60